Calculated bond dissociation enthalpies (gas phase, 298.15 K, ±2 kJ/mol)

**CON1CC(O)CC1=O**

bond,radicals formed,bond dissociation enthalpy (kJ/mol)
C-O,[CH3] (methyl radical) + [O]N1CC(O)CC1=O,242
N-O,C[O] (methoxy radical) + O=C1CC(O)C[N]1,251
C-H,CON1[CH]C(O)CC1=O + [H] (hydrogen atom),393
C-O,CON1C[CH]CC1=O + [OH] (hydroxyl radical),394
C-H,CON1C[C](O)CC1=O + [H] (hydrogen atom),401
C-H,CON1CC(O)[CH]C1=O + [H] (hydrogen atom),403
C-H,[CH2]ON1CC(O)CC1=O + [H] (hydrogen atom),414
O-H,CON1CC([O])CC1=O + [H] (hydrogen atom),446

**CON1CC(S)CC1=O**

bond,radicals formed,bond dissociation enthalpy (kJ/mol)
C-O,[CH3] (methyl radical) + [O]N1CC(S)CC1=O,242
N-O,C[O] (methoxy radical) + O=C1CC(S)C[N]1,252
C-S,CON1C[CH]CC1=O + [SH] (sulfanyl radical),304
S-H,CON1CC([S])CC1=O + [H] (hydrogen atom),367
C-H,CON1[CH]C(S)CC1=O + [H] (hydrogen atom),389
C-H,CON1C[C](S)CC1=O + [H] (hydrogen atom),390
C-H,CON1CC(S)[CH]C1=O + [H] (hydrogen atom),394
C-H,[CH2]ON1CC(S)CC1=O + [H] (hydrogen atom),414